Computed bond dissociation enthalpies of COC(=O)NCCO (isolated molecules, 298.15 K, ±1.9 kJ/mol):

bond  radicals formed                           bond dissociation enthalpy (kJ/mol)
N-H   COC(=O)[N]CCO + [H] (hydrogen atom)       450
O-H   COC(=O)NCC[O] + [H] (hydrogen atom)       443
C-N   CO[C]=O + [NH]CCO                         425
C-O   C[O] (methoxy radical) + O=[C]NCCO        418
C-H   [CH2]OC(=O)NCCO + [H] (hydrogen atom)     417
C-N   COC([NH])=O + [CH2]CO                     410
C-O   [CH2]CNC(=O)OC + [OH] (hydroxyl radical)  403
C-H   COC(=O)N[CH]CO + [H] (hydrogen atom)      392
C-H   COC(=O)NC[CH]O + [H] (hydrogen atom)      389
C-O   [CH3] (methyl radical) + [O]C(=O)NCCO     368
C-C   [CH2]NC(=O)OC + [CH2]O                    344